Bond dissociation enthalpy by substituent, calculated (gas phase, 298.15 K, ±0.02 eV)

substituent,molecule,product,bond dissociation enthalpy (eV)
methoxymethyl,COCCOCOCS(C)=O,COCCOCO[CH]S(C)=O + [H],4.139
2-thienyl,CS(=O)COCOCc1cccs1,CS(=O)[CH]OCOCc1cccs1 + [H],4.101
H,COCOCS(C)=O,COCO[CH]S(C)=O + [H],4.198
carbamoyl,CS(=O)COCOCC(N)=O,CS(=O)[CH]OCOCC(N)=O + [H],4.069
aminomethyl,CS(=O)COCOCCN,CS(=O)[CH]OCOCCN + [H],4.141
methoxycarbonyl,COC(=O)COCOCS(C)=O,COC(=O)COCO[CH]S(C)=O + [H],4.193
4-pyridyl,CS(=O)COCOCc1ccncc1,CS(=O)[CH]OCOCc1ccncc1 + [H],4.088

substituent,molecule,product,bond dissociation enthalpy (eV)
methoxy,COc1ccc(CC(C)=O)cc1,COc1c[c]c(CC(C)=O)cc1 + [H],4.881
aminomethyl,CC(=O)Cc1ccc(CN)cc1,CC(=O)Cc1[c]cc(CN)cc1 + [H],4.870
nitro,CC(=O)Cc1ccc([N+](=O)[O-])cc1,CC(=O)Cc1[c]cc([N+](=O)[O-])cc1 + [H],4.917
amino,CC(=O)Cc1ccc(N)cc1,CC(=O)Cc1[c]cc(N)cc1 + [H],4.876
dimethylphosphino,CC(=O)Cc1ccc(P(C)C)cc1,CC(=O)Cc1[c]cc(P(C)C)cc1 + [H],4.880
methoxycarbonyl,COC(=O)c1ccc(CC(C)=O)cc1,COC(=O)c1c[c]c(CC(C)=O)cc1 + [H],4.926